Computed binding of pairs of molecules (isolated molecules, best geometry found, against the relaxed molecules far apart, ±0.1 kcal/mol)

pair: interaction energy (kcal/mol), closest contact
CCO with CS(C)(=O)=O: -8.6, H···O 1.97 Å
[Br-] with CSSC: -12.4, Br···H 2.67 Å
NCC([SiH3])=S with CS: -4.8, H···H 2.66 Å
CC[C@@H](C)SC with CNC: -4.1, H···H 2.32 Å
N#CCC1CC1 with CC(=O)O: -8.2, N···H 1.97 Å
Br[C@@H]1CS1 with C: -1.7, H···H 2.56 Å